# Reaction energies (computed, gas phase, 298.15 K, from a machine-learned potential, ±0.7 kcal/mol)

reaction: type | heat of reaction (kcal/mol)
COC(=O)c1ccsn1 + ClCl → COC(=O)c1nscc1Cl + Cl: chlorination of the aromatic ring | -23.0
COC(=O)c1ccsn1 + O[N+](=O)[O-] → COC(=O)c1nscc1[N+](=O)[O-] + O: nitration of the aromatic ring with nitric acid | -20.5